Reaction energies, computed (isolated molecules, 298.15 K, machine-learned potential, ±0.7 kcal/mol):

reaction: type | reaction enthalpy (kcal/mol)
CSCCCC(Cl)CC(N)=O + hydrogen chloride, Cl → CSCCCCCC(N)=O + chlorine, ClCl: reverse of the chlorination of a saturated carbon | 30.6
NCCC(Br)CC(=O)CBr → NCCC=CC(=O)CBr + hydrogen bromide, Br: reverse of the addition of hydrogen bromide to the C=C bond | 16.0
C#CCCCCn1ccnn1 → C#CCCCCN=[N+]=[N-] + acetylene, C#C: reverse of the addition of acetylene to the azide | 67.3
acetamide, CC(N)=O + CCCCC[N+](=O)[O-] → NC(=O)CCCCC[N+](=O)[O-] + methane, C: reverse of the exchange of groups with methane | -3.6
CS(=O)(=O)c1ncc(S)cc1Cl + hydrogen chloride, Cl → CS(=O)(=O)c1ccc(S)cn1 + chlorine, ClCl: reverse of the chlorination of the aromatic ring | 23.8
CCCC=CC(=O)CO → C=CCC=CC(=O)CO + hydrogen, [H][H]: reverse of the hydrogenation of the C=C bond | 30.5